Reaction thermochemistry (calculated, isolated molecules, 298.15 K, machine-learned potential, ±0.6 kcal/mol)

{"reaction": "C1CC2CCOCC2C1 + ClCl ⇌ ClC1OCCC2CCCC21 + Cl", "type": "chlorination of a saturated carbon", "delta_h_kcal_per_mol": -31.4, "gibbs_energy_of_reaction_kcal_per_mol": -31.1}
{"reaction": "C1CC2CCOCC2C1 + ClCl ⇌ ClC1CC2CCOCC2C1 + Cl", "type": "chlorination of a saturated carbon", "delta_h_kcal_per_mol": -30.9, "gibbs_energy_of_reaction_kcal_per_mol": -30.2}